Isomers of C9H10O3, calculated (gas phase, 298.15 K, machine-learned potential, ±0.5 kcal/mol)

isomer                           relative enthalpy (kcal/mol)
O=C(CO)OCc1ccccc1                0.0
CC(=O)C/C(O)=C/c1ccco1           21.9
COCOc1cccc(C=O)c1                23.0
C#C[C@@H]1C[C@@H](C(=O)O)CCC1=O  25.0
COC(=O)c1ccc(C2CC2)o1            29.8
CC(=O)Oc1ccc(C2CC2)o1            31.5
C#CCCC(=O)/C=C/CC(=O)O           41.1
C#CCC(=O)OC(=O)CC(=C)C           44.9